Reaction enthalpies from bond strengths (computed, isolated molecules, 298.15 K, bond dissociation enthalpies in kcal/mol, ±0.5 kcal/mol):

CC=CP(=O)(O)O + hydrogen chloride, Cl -> chloromethane, CCl + C=CP(=O)(O)O: ΔH 11.4 kcal/mol
  broken: C-C in CC=CP(=O)(O)O 102.6, Cl-H in hydrogen chloride, Cl 103.0
  formed: C-Cl in chloromethane, CCl 83.6, C-H in C=CP(=O)(O)O 110.6